Ladder of single atoms of S, S17, calculated:

Start (Å):
S 0.01 -0.05 -0.04
S 0.06 2.19 -0.04
S 0.12 4.26 -0.01
S 0.05 6.39 -0.00
S 0.01 8.53 -0.05
S -0.06 10.59 0.01
S 0.04 12.83 -0.04
S 4.40 0.04 -0.03
S 4.46 2.27 0.08
S 4.52 4.26 0.02
S 4.42 6.37 -0.05
S 4.53 8.52 0.06
S 4.48 10.63 0.04
S 4.42 12.76 0.08
S 2.21 2.33 -0.17
S 2.20 6.64 0.07
S 2.22 10.84 -0.05

Relaxed: 2 S5, S4 and S3
Energy released: 354 kcal/mol, ±2%

Heated to 2200 K, 1.5 ps at each temperature: 2 S4 and 3 S3

Star of single atoms of C, C21:

Start (Å):
C (-0.05, 5.09, 0.05); C (-0.49, 3.72, 0.00); C (-0.89, 2.20, 0.02); C (-1.26, 0.89, 0.03); C (-1.75, -0.46, 0.02); C (-2.30, -1.90, 0.01); C (-2.77, -3.29, 0.03); C (-1.23, -2.84, 0.00); C (-0.19, -2.04, -0.02); C (1.02, -1.15, 0.07); C (2.17, -0.44, -0.05); C (3.49, 0.52, -0.09); C (4.58, 1.40, 0.06); C (2.29, 1.59, 0.06); C (0.79, 1.52, 0.04); C (-2.16, 1.69, 0.13); C (-3.69, 1.59, 0.07); C (-3.41, 0.56, 0.01); C (1.37, -2.90, -0.01); C (2.56, -3.64, -0.03); C (2.28, -1.78, -0.04)

Relaxed: C21
Energy released: 710 kcal/mol, ±2%

Relaxed positions (Å):
C 0.21 4.42 0.16
C -0.38 3.27 0.12
C -1.32 2.19 0.09
C -1.10 0.82 0.04
C -2.12 -0.14 0.01
C -1.94 -1.56 -0.03
C -2.37 -2.92 -0.07
C -1.00 -2.51 -0.07
C 0.43 -2.56 -0.07
C 1.14 -1.37 -0.03
C 2.52 -1.23 -0.03
C 3.05 0.09 0.01
C 2.77 1.28 0.05
C 2.09 2.45 0.09
C 1.19 3.30 0.12
C -2.69 2.28 0.11
C -3.94 1.78 0.10
C -3.26 0.63 0.05
C 1.43 -3.49 -0.11
C 2.72 -3.86 -0.12
C 2.93 -2.53 -0.08

Stick-man of single atoms of Cl and Na, Na9Cl9:

Start (Å):
Na 1.56 2.56 -0.00
Cl -1.53 2.56 0.11
Na -3.15 0.04 -0.00
Cl -1.57 -2.64 0.15
Na 1.48 -2.63 0.00
Cl -0.09 -6.12 0.03
Na -0.02 -9.17 -0.00
Cl -0.02 -12.10 -0.02
Na -7.07 -5.46 -0.10
Cl -4.26 -5.61 -0.01
Na 4.26 -5.15 -0.04
Cl 6.95 -4.53 0.12
Na -5.04 -20.27 0.07
Cl -3.58 -17.94 -0.01
Na -2.17 -15.71 -0.00
Cl 2.24 -15.59 -0.02
Na 3.51 -17.89 0.05
Cl 5.07 -20.10 -0.04

Relaxed: Na9Cl9
Energy released: 1553 kJ/mol, ±2%

Relaxed positions (Å):
Na -0.11 -5.34 1.36
Cl -2.56 -4.43 1.73
Na -2.72 -4.27 -0.86
Cl -0.20 -4.87 -1.39
Na 2.10 -6.14 -1.27
Cl 1.19 -8.61 -1.50
Na -1.17 -7.37 -1.50
Cl -1.04 -8.05 1.21
Na -3.39 -6.86 1.28
Cl -3.70 -6.65 -1.31
Na 1.79 -8.48 1.32
Cl 2.44 -5.97 1.29
Na -0.12 -15.20 -1.58
Cl -0.75 -12.87 -0.79
Na -0.22 -10.46 -0.00
Cl 1.67 -11.02 1.75
Na 1.49 -13.40 0.74
Cl 1.87 -15.76 -0.19

Heated to 2200 K, 1.5 ps at each temperature: Na7Cl7 and Na2Cl2

Stick-man of single atoms of H and O, H10O10:

Start (Å):
O (0.91, -0.04, 0.01); H (0.42, 0.84, -0.14); O (-0.44, 0.84, -0.08); O (-0.93, 0.08, 0.12); O (-0.53, -0.77, -0.08); H (0.42, -0.84, -0.11); O (-0.07, -1.95, 0.07); O (0.07, -2.86, 0.13); H (0.01, -3.78, 0.09); O (-2.26, -0.18, 0.06); H (-1.57, -0.78, 0.01); H (0.66, -1.49, 0.02); H (1.48, -1.13, -0.08); O (2.22, -0.75, -0.01); H (-1.67, -6.37, -0.07); H (-1.13, -5.51, 0.02); O (-0.63, -4.79, 0.05); O (0.69, -4.85, 0.04); H (1.10, -5.55, -0.13); H (1.51, -6.21, 0.07)

Relaxed: 3 H2O2, HO3, HO and 2 H
Energy released: 8121 kJ/mol, ±2%

Heated to 2200 K, 1.5 ps at each temperature: 3 H2O2, 2 HO, O2 and H2

Wheel of single atoms of O and P, P16O10:

Start (Å):
O 4.14 1.54 -0.03
P 3.36 2.89 0.08
P 2.24 3.80 -0.00
O 0.73 4.25 0.02
P -0.72 4.30 0.10
P -2.25 3.80 -0.00
O -3.34 2.79 0.02
O -3.99 1.51 0.10
O -4.43 0.01 0.06
P -4.09 -1.43 0.01
P -3.39 -2.72 0.00
P -2.26 -3.85 0.13
P -0.72 -4.23 -0.09
P 0.88 -4.26 -0.04
O 2.25 -3.86 -0.01
P 3.33 -2.81 -0.01
O 3.97 -1.52 -0.05
O -2.97 0.04 -0.09
O -1.55 0.05 -0.03
P 0.06 -0.01 0.08
P 1.54 -0.02 -0.01
O 2.92 -0.03 0.00
P 0.04 -3.00 -0.00
P -0.07 -1.45 -0.02
P -0.04 1.46 -0.06
P -0.01 2.98 0.00

Relaxed: P14O10 and P2
Energy released: 150.4 eV, ±2%

Heated to 2200 K, 1.5 ps at each temperature: P8O6, P6O4 and P2

Wheel of single atoms of S, S27:

Start (Å):
S (5.93, -0.03, 0.06); S (5.37, 1.90, 0.06); S (4.38, 3.56, -0.02); S (2.91, 5.13, 0.04); S (1.05, 5.51, 0.00); S (-0.87, 5.60, -0.02); S (-2.93, 5.12, 0.01); S (-4.43, 3.62, -0.02); S (-5.28, 1.94, -0.01); S (-5.88, 0.19, 0.03); S (-5.33, -1.98, 0.02); S (-4.35, -3.59, 0.07); S (-2.94, -5.24, -0.00); S (-0.99, -5.57, -0.02); S (0.95, -5.66, -0.06); S (2.93, -5.11, 0.09); S (4.40, -3.67, 0.01); S (5.28, -1.91, -0.01); S (-3.78, 0.01, 0.01); S (-2.08, 0.02, 0.03); S (0.07, -0.02, 0.05); S (1.94, -0.08, 0.04); S (3.89, -0.06, 0.07); S (-0.06, -3.93, -0.03); S (-0.03, -2.04, 0.03); S (0.03, 1.98, 0.02); S (0.09, 3.95, 0.04)

Relaxed: S12, S4, 3 S3 and S2
Energy released: 31.3 eV, ±2%

Relaxed positions (Å):
S 6.15 0.50 0.43
S 4.30 2.46 -1.97
S 2.94 1.18 -2.25
S 1.61 4.57 -0.99
S -0.08 5.50 -1.08
S -3.21 4.88 -0.86
S -3.18 4.61 1.51
S -1.54 3.71 1.79
S -3.52 1.37 1.46
S -4.77 2.86 1.58
S -5.84 -0.92 -0.46
S -4.32 -2.07 -0.49
S -1.64 -4.02 -1.64
S -0.20 -5.08 -0.97
S 3.05 -5.77 -0.16
S 3.80 -4.12 0.47
S 3.10 -3.43 2.12
S 5.72 -1.03 1.77
S -3.34 1.05 -0.65
S -2.51 -0.74 -0.69
S 1.00 -0.63 0.62
S 1.14 -1.67 -0.99
S 4.41 -0.59 0.24
S -0.10 -4.65 1.11
S -1.51 -3.41 1.43
S 0.32 1.14 0.44
S -1.54 3.94 -1.25

Heated to 2200 K, 1.5 ps at each temperature: S8, S6, S3 and 5 S2